Calculated enthalpies of isomers (isolated molecules, 298.15 K, from a machine-learned potential, ±1 kJ/mol):

**C11H17BN6O3**

isomer                                         relative enthalpy (kJ/mol)
CC(C)[C@@H]1Cc2nnn(C(=O)NC#N)c2NC[C@@H]1B(O)O  6.5
CC(C)[C@@H]1Cc2nnn(C(=O)NC#N)c2NC[C@H]1B(O)O   0.0

**C4H4F2N2O**

isomer             relative enthalpy (kJ/mol)
N#CC/C(=N\O)C(F)F  0.0
N#CC/C(=N/O)C(F)F  12.0